# Bond strengths of CPCC#N, computed (gas phase, 298.15 K, ±1.7 kJ/mol)

{"bond": "C-C", "radicals_formed": "[CH2]PC + [C]#N", "bond_dissociation_enthalpy_kj_per_mol": 489}
{"bond": "C-H", "radicals_formed": "[CH2]PCC#N + [H] (hydrogen atom)", "bond_dissociation_enthalpy_kj_per_mol": 416}
{"bond": "C-H", "radicals_formed": "CP[CH]C#N + [H] (hydrogen atom)", "bond_dissociation_enthalpy_kj_per_mol": 377}
{"bond": "P-H", "radicals_formed": "C[P]CC#N + [H] (hydrogen atom)", "bond_dissociation_enthalpy_kj_per_mol": 340}
{"bond": "C-P", "radicals_formed": "[CH3] (methyl radical) + N#CC[PH]", "bond_dissociation_enthalpy_kj_per_mol": 316}
{"bond": "C-P", "radicals_formed": "C[PH] + [CH2]C#N", "bond_dissociation_enthalpy_kj_per_mol": 278}